**Bonds broken and formed, calculated (isolated molecules, 298.15 K, bond dissociation enthalpies in kJ/mol, ±1.9 kJ/mol)**

lactic acid, CC(O)C(=O)O + chloromethane, CCl -> methane, C + O=C(O)C(O)CCl: ΔH -11 kJ/mol
  broken: H-C in lactic acid, CC(O)C(=O)O 431, C-Cl in chloromethane, CCl 350
  formed: H-C in methane, C 438, C-Cl in O=C(O)C(O)CCl 354